Relaxed molecules, computed positions (Å). Atoms in no particular order

Positions:
H1 -0.479 -1.119 1.801
C2 -0.382 -0.830 0.752
H3 -1.082 -1.458 0.196
C4 -0.793 0.638 0.636
C5 -0.544 1.203 -0.740
Br6 -1.158 3.024 -0.890
H7 2.916 -0.361 0.507
H8 -1.849 0.753 0.876
H9 -0.215 1.250 1.325
N10 -1.268 0.392 -1.783
H11 1.088 -1.007 -0.813
N12 1.987 -0.194 0.868
C13 1.033 -1.127 0.270
H14 1.256 -2.178 0.478
H15 2.037 -0.338 1.869
O16 -0.594 -0.020 -2.717
O17 -2.454 0.178 -1.611
H18 0.499 1.195 -1.029

Bonds of each atom but hydrogen, with their lengths:
C2: H1 1.092, H3 1.092, C4 1.529, C13 1.524
C4: C2 1.529, C5 1.508, H8 1.089, H9 1.088
C5: C4 1.508, Br6 1.928, N10 1.507, H18 1.082
Br6: C5 1.928
N10: C5 1.507, O16 1.223, O17 1.217
N12: H7 1.011, C13 1.462, H15 1.013
C13: C2 1.524, H11 1.091, N12 1.462, H14 1.094
O16: N10 1.223
O17: N10 1.217

Double bond: N10=O17

SMILES: NCCC[C@H](Br)[N+](=O)[O-]

Atoms in the order of the SMILES: N12, C13, C2, C4, C5, Br6, N10, O17, O16

---

Positions:
H1 -0.328 0.821 2.344
H2 0.584 2.492 0.941
H3 -0.660 -0.793 1.729
H4 0.743 0.060 -1.581
H5 1.963 1.483 0.466
C6 0.021 0.051 1.658
H7 -1.227 -1.790 -0.135
Br8 -0.255 -2.682 -2.245
H9 1.267 -1.053 -0.309
H10 0.880 2.164 -0.769
N11 0.039 0.583 0.306
H12 1.019 -0.280 1.983
O13 -2.872 -0.586 -1.258
C14 -0.757 -1.303 -0.986
C15 0.918 1.737 0.231
N16 -1.766 -0.473 -1.716
C17 0.432 -0.429 -0.657

Bonds of each atom but hydrogen, with their lengths:
C6: H1 1.089, H3 1.087, N11 1.453, H12 1.101
Br8: C14 1.934
N11: C6 1.453, C15 1.453, C17 1.451
O13: N16 1.202
C14: H7 1.087, Br8 1.934, N16 1.497, C17 1.512
C15: H2 1.089, H5 1.101, H10 1.088, N11 1.453
N16: O13 1.202, C14 1.497
C17: H4 1.091, H9 1.099, N11 1.451, C14 1.512

Double bond: O13=N16

SMILES: CN(C)C[C@H](Br)N=O

Atoms in the order of the SMILES: C6, N11, C15, C17, C14, Br8, N16, O13